Distorted molecules, computed positions (Å), displacements from the relaxed shape (Å), forces (eV/Å, ±0.009) and work on the way back, half of force times distance (eV). Atoms in the order of the SMILES, hydrogens last

N#Cc1ccc([C@H]2CC[C@H]2C2CCC2)cc1:

atom x y z dx dy dz Fx Fy Fz work
N1 2.003 -4.627 -3.204 -0.015 0.012 -0.043 -0.164 1.771 1.265 0.015
C2 1.896 -3.645 -2.557 0.000 0.009 0.006 0.221 -2.386 -1.752 0.016
C3 1.733 -2.443 -1.845 -0.011 -0.008 -0.022 0.306 1.498 1.551 0.025
C4 1.238 -1.269 -2.486 -0.011 0.025 -0.034 0.604 -2.787 0.522 0.047
C5 1.044 -0.167 -1.755 -0.053 -0.049 -0.025 0.312 3.013 1.888 0.106
C6 1.424 -0.077 -0.373 -0.007 -0.021 0.005 -0.909 0.774 -1.403 0.008
C7 1.195 1.161 0.450 -0.010 -0.003 -0.009 0.744 -0.225 0.805 0.007
C8 0.895 2.520 -0.152 0.006 -0.025 0.001 -0.136 1.287 -0.299 0.017
C9 -0.071 2.810 1.029 -0.007 0.007 -0.006 1.126 -0.675 0.417 0.008
C10 -0.109 1.293 1.299 0.019 0.018 0.028 -0.971 -0.679 -1.366 0.034
C11 -1.289 0.634 0.572 0.030 0.007 -0.039 -0.728 -0.888 2.360 0.060
C12 -1.513 -0.941 0.695 0.000 -0.036 -0.021 0.118 1.829 1.615 0.050
C13 -3.013 -0.662 0.894 0.015 -0.005 0.012 -0.738 -0.640 -1.863 0.015
C14 -2.692 0.743 1.288 0.006 -0.053 -0.004 -0.131 2.773 -0.440 0.073
C15 1.935 -1.199 0.221 -0.006 0.008 -0.012 0.321 0.328 1.411 0.008
C16 2.112 -2.362 -0.464 0.016 0.027 0.008 -1.247 0.391 -2.987 0.017
H17 0.996 -1.325 -3.509 0.009 0.008 -0.009 -0.260 0.042 -1.033 -0.004
H18 0.709 0.761 -2.237 -0.004 0.002 -0.004 -0.020 -0.560 0.175 0.001
H19 2.033 1.302 1.150 -0.003 0.033 -0.009 -0.052 -0.271 -0.234 0.003
H20 0.342 2.450 -1.084 0.007 -0.016 0.002 -0.049 0.028 -0.063 0.000
H21 1.715 3.249 -0.294 -0.010 0.023 0.005 -0.267 -0.578 0.033 0.005
H22 -0.990 3.294 0.842 0.017 -0.012 0.017 -1.085 0.443 -0.406 0.015
H23 0.403 3.326 1.855 -0.039 0.008 0.005 0.310 0.158 0.013 0.005
H24 -0.103 0.937 2.320 -0.036 -0.004 0.011 0.213 -0.014 0.302 0.002
H25 -1.371 0.952 -0.437 0.019 0.021 0.001 -0.014 0.241 -1.012 -0.002
H26 -1.084 -1.288 1.656 -0.013 -0.005 0.016 0.020 0.026 -0.628 0.005
H27 -1.164 -1.475 -0.129 0.013 0.047 -0.014 0.390 -1.256 -1.120 0.019
H28 -3.553 -0.681 -0.106 -0.014 0.007 -0.028 0.572 -0.028 1.167 0.020
H29 -3.562 -1.270 1.592 0.009 0.005 0.000 -0.147 -0.287 0.202 0.001
H30 -2.582 0.916 2.358 -0.004 0.035 -0.016 0.215 -0.372 0.140 0.008
H31 -3.364 1.598 0.959 -0.012 0.006 0.015 0.609 -1.120 0.125 0.006
H32 2.190 -1.160 1.283 -0.023 0.013 0.003 0.010 -0.025 -0.321 0.001
H33 2.462 -3.204 0.009 -0.023 0.069 -0.001 0.823 -1.812 0.934 0.072

Sum of the work: 0.666 eV. Energy above the relaxed shape: 0.662 eV

C#CC/N=C/C=C\C=O:

atom x y z dx dy dz Fx Fy Fz work
C1 -3.790 -1.263 0.536 0.013 0.031 0.058 -2.221 -2.044 -0.403 0.058
C2 -2.938 -0.431 0.694 0.025 0.015 0.055 -0.831 -0.546 -0.388 0.025
C3 -1.935 0.580 0.824 -0.002 0.008 -0.017 0.103 0.106 2.509 0.021
N4 -1.142 0.680 -0.356 -0.097 0.044 -0.042 2.987 -0.900 0.325 0.171
C5 0.102 0.366 -0.143 -0.075 0.019 -0.042 1.514 0.533 -0.238 0.047
C6 1.145 0.446 -1.269 0.026 0.052 -0.055 -3.305 -0.067 2.508 0.114
C7 2.422 0.171 -1.126 -0.013 0.048 0.031 2.998 -0.606 -3.738 0.092
C8 3.152 -0.297 0.026 -0.015 -0.025 -0.030 1.815 0.099 3.254 0.064
O9 4.375 -0.528 0.085 0.022 -0.011 0.040 -2.335 0.280 -0.884 0.045
H10 -4.626 -2.033 0.375 -0.079 0.004 0.040 2.007 1.780 0.416 0.067
H11 -1.409 0.342 1.837 -0.019 -0.019 0.067 -0.177 0.517 -1.744 0.062
H12 -2.421 1.532 0.967 -0.008 -0.013 0.024 -0.234 0.388 0.096 0.000
H13 0.598 0.120 0.883 0.065 0.057 -0.010 -1.486 0.277 -1.482 0.033
H14 0.696 0.743 -2.176 0.025 0.066 -0.017 -0.054 0.265 -1.071 -0.017
H15 3.052 0.194 -2.143 0.011 0.008 -0.092 -1.159 0.071 2.521 0.122
H16 2.614 -0.317 1.061 0.017 0.022 0.065 0.376 -0.152 -1.683 0.053

Sum of the work: 0.957 eV. Energy above the relaxed shape: 1.005 eV

CC(=O)OC[C@H](N=O)c1ccco1:

atom x y z dx dy dz Fx Fy Fz work
C1 -1.084 -2.187 2.109 0.027 -0.020 0.040 -0.514 2.101 1.190 0.004
C2 -1.288 -0.660 1.728 0.061 0.108 0.137 2.266 -22.279 -15.853 2.220
O3 -1.405 0.220 2.217 0.060 0.015 -0.076 -3.006 23.737 17.045 0.560
O4 -1.393 -0.516 0.305 0.014 0.207 0.058 -0.853 -5.396 -2.097 0.625
C5 -1.665 0.658 -0.509 -0.052 0.083 -0.187 1.069 0.869 10.752 0.997
C6 -0.293 1.253 -0.233 0.061 -0.170 -0.030 -6.731 6.423 3.496 0.804
N7 -0.662 2.744 -0.937 -0.192 0.010 0.010 13.904 0.479 5.289 1.306
O8 -1.588 2.989 -1.420 -0.060 0.104 0.081 -11.638 1.216 -5.534 -0.188
C9 0.796 0.669 -0.733 -0.069 -0.068 -0.047 6.618 3.005 9.439 0.552
C10 2.153 0.603 -0.134 0.085 0.136 -0.012 -5.472 2.702 5.731 0.083
C11 2.758 -0.082 -1.056 -0.064 0.163 0.053 6.956 -4.927 -2.998 0.704
C12 2.025 -0.279 -2.192 0.010 0.069 0.001 1.411 -1.522 -2.092 0.047
O13 0.849 0.298 -1.850 0.033 0.051 0.106 -1.841 -4.141 -11.625 0.752
H14 -1.094 -2.264 3.291 0.054 -0.073 0.140 0.303 -0.122 -2.745 0.180
H15 -0.241 -2.536 1.538 -0.107 -0.036 -0.184 0.834 -0.057 0.579 0.097
H16 -1.881 -2.713 1.614 -0.025 0.123 -0.032 -0.724 -0.164 0.370 0.007
H17 -2.528 1.254 0.271 -0.078 0.186 0.105 2.047 -1.277 -3.467 0.381
H18 -1.701 0.371 -1.460 0.150 -0.022 -0.096 -1.449 -1.026 -3.762 -0.083
H19 -0.191 1.846 0.927 -0.007 0.123 0.095 -0.098 -2.445 -3.410 0.312
H20 2.368 0.881 1.038 -0.008 0.140 0.167 -0.353 -0.905 -3.518 0.356
H21 3.732 -0.678 -0.933 -0.090 -0.050 0.090 -1.255 1.509 -0.274 -0.006
H22 2.301 -0.885 -3.266 0.164 -0.097 -0.101 -1.475 2.218 3.487 0.405

Sum of the work: 10.112 eV. Energy above the relaxed shape: 9.821 eV

C=C(C)/C=C\C=N\CN:

atom x y z dx dy dz Fx Fy Fz work
C1 -2.181 2.893 0.345 -0.005 -0.078 -0.048 -5.432 6.237 1.865 0.274
C2 -1.400 1.924 0.333 -0.002 0.048 -0.044 3.013 -7.323 1.361 0.209
C3 -1.667 0.683 1.346 0.008 -0.059 0.025 -0.717 3.462 -0.629 0.113
C4 -0.343 1.847 -0.655 -0.048 0.005 -0.073 2.339 -2.635 0.003 0.063
C5 0.630 0.849 -0.889 -0.005 -0.053 -0.038 -1.428 2.209 0.242 0.060
C6 0.820 -0.453 -0.234 -0.010 -0.042 0.020 -2.560 2.335 0.189 0.034
N7 1.744 -1.173 -0.618 -0.041 -0.018 0.045 2.691 -1.452 -0.827 0.061
C8 1.926 -2.446 0.015 0.021 0.018 0.047 0.663 -1.159 -1.459 0.038
N9 1.896 -3.580 -0.932 0.064 -0.026 0.047 -5.432 0.251 0.570 0.164
H10 -3.025 3.024 1.131 -0.017 -0.034 0.052 1.498 -0.417 -1.512 0.045
H11 -2.018 3.777 -0.265 -0.025 -0.021 0.014 -0.130 -0.186 -0.170 -0.002
H12 -2.525 0.925 2.013 0.001 -0.059 0.059 0.486 -0.067 -0.680 0.018
H13 -0.831 0.550 1.978 -0.014 0.004 0.014 1.003 -0.324 0.507 0.004
H14 -1.883 -0.168 0.779 0.020 0.009 -0.003 -0.284 -1.347 -0.674 0.008
H15 -0.249 2.701 -1.285 -0.024 -0.043 -0.105 0.005 0.596 -0.371 -0.007
H16 1.389 1.117 -1.641 0.029 -0.008 -0.018 -0.459 -0.411 0.341 0.008
H17 0.067 -0.740 0.503 -0.093 0.013 -0.032 0.322 -0.222 0.176 0.019
H18 1.174 -2.625 0.731 0.044 -0.012 0.002 -0.901 -0.284 1.140 0.017
H19 2.904 -2.543 0.458 0.027 -0.039 -0.001 0.331 0.556 0.401 0.007
H20 0.857 -3.526 -1.414 -0.092 -0.007 0.057 3.400 -0.347 1.371 0.116
H21 2.504 -3.409 -1.662 -0.051 0.031 0.017 1.593 0.525 -1.846 0.048

Sum of the work: 1.296 eV. Energy above the relaxed shape: 1.335 eV

C[S@](=O)CNC(=O)[C@H](N)C(N)=O:

atom x y z dx dy dz Fx Fy Fz work
C1 0.216 1.763 -1.886 0.000 0.000 0.000 0.012 0.354 -0.121 0.000
S2 -1.161 0.965 -2.711 0.000 0.000 0.000 0.347 0.292 0.252 0.000
O3 -2.390 1.398 -2.003 0.000 0.000 0.000 0.059 -0.112 -0.051 0.000
C4 -0.748 -0.670 -2.073 0.080 0.060 0.043 -4.156 -1.965 -2.136 0.271
N5 -0.834 -0.820 -0.693 0.000 0.000 0.000 0.806 0.175 1.076 0.000
C6 0.300 -0.965 0.012 0.000 0.000 0.000 0.065 -0.014 0.390 0.000
O7 1.412 -1.097 -0.493 0.000 0.000 0.000 -0.049 0.027 0.022 0.000
C8 0.107 -0.965 1.530 0.000 0.000 0.000 0.020 -0.056 0.005 0.000
N9 -1.285 -0.885 1.915 0.000 0.000 0.000 -0.022 -0.042 -0.018 0.000
C10 0.890 0.203 2.166 0.000 0.000 0.000 -0.008 -0.007 -0.002 0.000
N11 2.176 0.309 1.782 0.000 0.000 0.000 0.027 0.021 -0.006 0.000
O12 0.355 0.925 2.985 0.000 0.000 0.000 -0.003 0.002 0.005 0.000
H13 1.153 1.327 -2.227 0.000 0.000 0.000 -0.036 0.007 -0.008 0.000
H14 0.095 1.644 -0.811 0.000 0.000 0.000 -0.018 -0.002 0.006 0.000
H15 0.162 2.816 -2.149 0.000 0.000 0.000 0.067 0.041 0.053 0.000
H16 -1.628 -1.328 -2.549 0.000 0.000 0.000 1.746 1.332 0.800 0.000
H17 0.138 -1.054 -2.499 0.000 0.000 0.000 1.194 -0.126 -0.177 0.000
H18 -1.674 -0.658 -0.153 0.000 0.000 0.000 -0.064 0.049 -0.103 0.000
H19 0.593 -1.880 1.875 0.000 0.000 0.000 0.008 -0.004 0.027 0.000
H20 -1.594 -1.740 2.355 0.000 0.000 0.000 0.017 0.036 -0.018 0.000
H21 -1.376 -0.133 2.592 0.000 0.000 0.000 -0.003 0.006 -0.002 0.000
H22 2.695 1.101 2.115 0.000 0.000 0.000 -0.006 -0.016 -0.004 0.000
H23 2.477 -0.196 0.962 0.000 0.000 0.000 -0.002 0.000 0.010 0.000

Sum of the work: 0.271 eV. Energy above the relaxed shape: 0.293 eV